Distorted molecules, calculated positions (Å) and forces (kcal/mol/Å, ±0.2). Atoms in the order of the SMILES, hydrogens last

CC#CC1=C[C@@H](NC(C)=O)C1

Energy above the relaxed shape: 36.4 kcal/mol

{"atoms": ["C", "C", "C", "C", "C", "C", "N", "C", "C", "O", "C", "H", "H", "H", "H", "H", "H", "H", "H", "H", "H", "H"],
 "positions": [[3.729, -2.307, -2.789], [2.631, -1.75, -1.982], [1.842, -1.353, -1.156], [0.776, -0.901, -0.434], [0.771, -0.603, 0.927], [-0.78, -0.216, 0.844], [-1.098, 1.058, 1.218], [-2.389, 1.44, 1.655], [-2.539, 2.986, 1.86], [-3.369, 0.635, 1.658], [-0.707, -0.456, -0.725], [4.137, -1.511, -3.471], [4.588, -2.681, -2.292], [3.406, -3.13, -3.387], [1.282, -0.782, 1.811], [-1.444, -0.944, 1.344], [-0.503, 1.787, 1.143], [-1.64, 3.352, 2.15], [-3.288, 2.937, 2.797], [-3.073, 3.358, 1.031], [-0.735, 0.407, -1.342], [-1.275, -1.273, -1.09]],
 "forces": [[-4.3, 39.5, -26.9], [31.5, -16.9, -0.2], [13.1, -15.6, -40.7], [-22.6, 36.3, 77.9], [-99.9, 3.3, -74.4], [39.0, -58.2, -23.9], [-115.3, 13.3, 56.8], [-25.9, -35.9, -45.3], [-92.8, -103.7, 68.7], [67.6, 51.9, 9.7], [61.2, -25.4, 38.5], [-12.5, -17.0, 10.3], [11.8, -2.6, 28.2], [-12.0, -8.8, -13.4], [34.2, -5.6, 24.3], [5.6, 10.5, -5.6], [57.6, 52.9, -9.3], [56.4, 40.4, 10.8], [37.5, 17.4, -46.4], [-3.6, 18.0, -19.5], [-8.6, 18.4, -9.7], [-17.9, -12.2, -9.9]]}

OC[SiH2]F

Energy above the relaxed shape: 53.1 kcal/mol

{"atoms": ["O", "C", "Si", "F", "H", "H", "H", "H", "H"],
 "positions": [[-1.364, 0.318, 0.849], [-0.262, 0.697, 0.019], [0.559, -0.708, -0.656], [1.966, -0.506, -1.178], [-1.898, 1.093, 1.026], [-0.602, 1.119, -0.932], [0.368, 1.447, 0.504], [1.194, -1.432, 0.994], [-0.108, -1.861, -1.003]],
 "forces": [[9.3, -7.5, -7.5], [-37.5, 50.5, -6.4], [44.4, -77.1, 165.0], [50.2, 23.8, -54.8], [1.2, 1.7, -2.6], [-15.2, 24.2, 0.6], [4.9, -7.9, -4.8], [-26.7, 19.7, -52.0], [-30.6, -27.5, -37.6]]}

CC[C@@H](O)CC(=O)C[C@@H]1CO1

Energy above the relaxed shape: 229.8 kcal/mol

{"atoms": ["C", "C", "C", "O", "C", "C", "O", "C", "C", "C", "O", "H", "H", "H", "H", "H", "H", "H", "H", "H", "H", "H", "H", "H", "H"],
 "positions": [[-0.507, -1.154, -2.873], [-0.743, 0.092, -2.412], [-0.28, 0.405, -1.102], [-1.115, -0.656, -0.189], [1.07, 0.192, -0.851], [1.443, 0.723, 0.635], [2.106, 1.96, 0.575], [1.083, -0.018, 1.703], [0.04, 0.656, 2.692], [-0.857, -0.011, 3.526], [-1.11, 0.688, 2.163], [-0.802, -1.562, -4.008], [-0.786, -1.755, -2.256], [0.769, -1.416, -3.153], [-1.98, 0.173, -2.624], [-0.389, 0.678, -3.066], [-0.689, 1.456, -0.797], [-1.286, -0.176, 0.5], [1.56, 0.9, -1.807], [1.101, -0.804, -0.853], [2.144, -0.3, 2.331], [0.587, -1.095, 1.422], [0.731, 1.477, 2.972], [-0.951, 0.427, 4.39], [-0.692, -1.204, 3.371]],
 "forces": [[181.5, -53.9, -274.8], [-171.2, 28.8, 21.8], [-160.1, 30.7, 86.3], [68.1, -52.0, -175.9], [88.8, 132.2, 12.6], [102.4, 197.1, -190.3], [-83.2, -151.3, 33.3], [1.3, -159.2, 146.0], [230.7, 21.4, -31.1], [39.2, -148.2, -126.7], [-139.2, 15.9, 18.0], [-3.0, 40.0, 68.8], [-69.1, -180.9, 153.8], [-73.0, 18.9, 32.6], [67.3, 10.7, 32.4], [60.8, 124.1, -105.4], [18.5, -41.0, -8.4], [-42.2, 92.5, 146.6], [-8.4, -55.2, 70.8], [36.9, -93.0, -13.5], [-64.6, 19.4, -33.2], [32.4, 59.7, 6.2], [-39.7, 20.1, 11.8], [-44.9, 52.7, 101.4], [-29.2, 70.3, 17.0]]}